**Conformers (computed, isolated molecules, atoms numbered as in the SMILES, hydrogens last, machine-learned potential, ±0.4 kJ/mol)**

C#Cc1cccc(S(=O)(=O)c2nncs2)c1:

| conformer | shape | relative energy (kJ/mol) |
| --- | --- | --- |
| 1 | C6-C7-S8-O9 -165°; C7-S8-C11-N12 -63° | 0.00 |
| 2 | C6-C7-S8-O9 16°; C7-S8-C11-N12 -65° | 0.99 |
| 3 | C6-C7-S8-O9 155°; C7-S8-C11-N12 -56° | 1.03 |
| 4 | C6-C7-S8-O9 -23°; C7-S8-C11-N12 -3° | 3.54 |

C#Cc1cccc(S(N)(=O)=O)c1:

| conformer | shape | relative energy (kJ/mol) |
| --- | --- | --- |
| 1 | C6-C7-S8-N9 94°; C7-S8-N9-H17 -116° | 0.00 |
| 2 | C6-C7-S8-N9 93°; C7-S8-N9-H17 67° | 0.09 |

C#Cc1cccc(S[C@@H](/C=N\OP(C)C)c2cc[nH]c2NN)c1:

| conformer | shape | relative energy (kJ/mol) |
| --- | --- | --- |
| 1 | C6-C7-S8-C9 28°; C7-S8-C9-C10 52°; S8-C9-C10-N11 -126°; C10-N11-O12-P13 -179°; N11-O12-P13-C14 85° | 0.00 |
| 2 | C6-C7-S8-C9 84°; C7-S8-C9-C10 52°; S8-C9-C10-N11 74°; C10-N11-O12-P13 138°; N11-O12-P13-C14 53°; hydrogen bond N21-H···O12 2.24 Å | 1.14 |
| 3 | C6-C7-S8-C9 17°; C7-S8-C9-C10 60°; S8-C9-C10-N11 -136°; C10-N11-O12-P13 -180°; N11-O12-P13-C14 178°; hydrogen bond N21-H···O12 2.21 Å | 1.53 |
| 4 | C6-C7-S8-C9 -92°; C7-S8-C9-C10 63°; S8-C9-C10-N11 -101°; C10-N11-O12-P13 174°; N11-O12-P13-C14 81° | 3.36 |
| 5 | C6-C7-S8-C9 119°; C7-S8-C9-C10 -104°; S8-C9-C10-N11 47°; C10-N11-O12-P13 179°; N11-O12-P13-C14 -75°; hydrogen bond N21-H···O12 1.89 Å | 12.79 |

C#Cc1cccc2c(C(=O)OC)cccc12:

| conformer | shape | relative energy (kJ/mol) |
| --- | --- | --- |
| 1 | C7-C8-C9-O10 24°; C8-C9-O11-C12 -177° | 0.00 |
| 2 | C7-C8-C9-O10 -152°; C8-C9-O11-C12 177° | 5.37 |
| 3 | C7-C8-C9-O10 105°; C8-C9-O11-C12 -8° | 34.38 |

C#Cc1cccc2c1CC[C@@H]2Sc1ccc[nH]1:

| conformer | shape | relative energy (kJ/mol) |
| --- | --- | --- |
| 1 | C10-C11-S12-C13 -53°; C11-S12-C13-C14 103° | 0.00 |
| 2 | C10-C11-S12-C13 -168°; C11-S12-C13-C14 -84° | 3.61 |
| 3 | C10-C11-S12-C13 -56°; C11-S12-C13-C14 -80° | 4.72 |
| 4 | C10-C11-S12-C13 -54°; C11-S12-C13-C14 109° | 5.13 |
| 5 | C10-C11-S12-C13 -167°; C11-S12-C13-C14 96° | 8.34 |

C#Cc1cccc2c1CCCC2:

| conformer | shape | relative energy (kJ/mol) |
| --- | --- | --- |
| 1 | differs in other angles | 0.00 |
| 2 | differs in other angles | 10.38 |